Computed electron affinities of radicals (isolated molecules, 298.15 K, machine-learned potential, ±1.8 kJ/mol)

radical: anion; electron affinity (kJ/mol)
- CCC(Cl)B([O])O: CCC(Cl)B([O-])O; 322